Enthalpies of isomers, calculated (gas phase, 298.15 K, ±0.3 kcal/mol)

C13H16N4O3S

isomer	ΔH relative to the lowest isomer listed (kcal/mol)
N#C[C@H]1[C@H](O)[C@@H](CCO)CCN1/C=N\c1sncc1C=O	9.4
N#C[C@H]1[C@H](O)[C@H](CCO)CCN1/C=N/c1sncc1C=O	2.0
N#C[C@H]1[C@@H](O)[C@H](CCO)CCN1/C=N/c1sncc1C=O	1.7
N#C[C@H]1[C@H](O)[C@@H](CCO)CCN1/C=N/c1sncc1C=O	0.0

C7H16N2O2

isomer	ΔH relative to the lowest isomer listed (kcal/mol)
CO/C(CCCO)=N\CCN	7.8
CO/C(CCCO)=N/CCN	0.0